Calculated dissociation curves of C=CC(=O)O and Fc1ccccc1, H···C (isolated molecules, molecules kept rigid in the shapes that they have in contact, zero with the same shapes far apart, from a machine-learned potential, ±0.1 kcal/mol)

{"distance_angstrom": 1.96, "energy_kcal_per_mol": -2.3}
{"distance_angstrom": 2.16, "energy_kcal_per_mol": -4.1}
{"distance_angstrom": 2.36, "energy_kcal_per_mol": -4.5}
{"distance_angstrom": 2.56, "energy_kcal_per_mol": -4.3}
{"distance_angstrom": 2.76, "energy_kcal_per_mol": -3.8}
{"distance_angstrom": 3.06, "energy_kcal_per_mol": -3.0}
{"distance_angstrom": 3.36, "energy_kcal_per_mol": -2.2}
{"distance_angstrom": 3.86, "energy_kcal_per_mol": -1.4}
{"distance_angstrom": 4.36, "energy_kcal_per_mol": -0.9}
{"distance_angstrom": 5.36, "energy_kcal_per_mol": -0.4}
{"distance_angstrom": 6.36, "energy_kcal_per_mol": -0.2}
{"distance_angstrom": 8.36, "energy_kcal_per_mol": -0.1}